Calculated bond lengths and angles (isolated molecules, atoms numbered as in the SMILES, hydrogens last):

**CN(C[N+](=O)[O-])C(=O)Cc1cccs1**

bond,length (Å)
C1-N2,1.455
N2-C3,1.410
C3-N4,1.528
N4=O5,1.217
N4-O6,1.218
N2-C7,1.381
C7=O8,1.215
C7-C9,1.516
C9-C10,1.502
C10:C11,1.367
C11:C12,1.423
C12:C13,1.364
C13:S14,1.713
S14:C10,1.720
C1-H15,1.085
C1-H16,1.090
C1-H17,1.088
C3-H18,1.084
C3-H19,1.085
C9-H20,1.088
C9-H21,1.091
C11-H22,1.080
C12-H23,1.079
C13-H24,1.076

angle,value (degrees)
C1-N2-C3,117.6
C1-N2-C7,123.8
C3-N2-C7,116.2
N2-C3-N4,112.9
C3-N4-O5,118.5
C3-N4-O6,115.2
O5-N4-O6,126.3
N2-C7-O8,121.1
N2-C7-C9,117.5
O8-C7-C9,121.4
C7-C9-C10,111.7
C9-C10-C11,128.0
C9-C10-S14,120.9
C11-C10-S14,111.0

**CN(C[SiH3])C(=O)CC(F)(F)F**

bond,length (Å)
C1-N2,1.449
N2-C3,1.463
C3-Si4,1.889
N2-C5,1.356
C5=O6,1.222
C5-C7,1.522
C7-C8,1.508
C8-F9,1.343
C8-F10,1.339
C8-F11,1.330
C1-H12,1.091
C1-H13,1.090
C1-H14,1.082
C3-H15,1.089
C3-H16,1.091
Si4-H17,1.478
Si4-H18,1.476
Si4-H19,1.471
C7-H20,1.086
C7-H21,1.086

angle,value (degrees)
C1-N2-C3,115.8
C1-N2-C5,127.0
C3-N2-C5,116.9
N2-C3-Si4,112.1
N2-C5-O6,121.8
N2-C5-C7,119.0
O6-C5-C7,119.2
C5-C7-C8,112.4
C7-C8-F9,112.0
C7-C8-F10,110.6
C7-C8-F11,112.4
F9-C8-F10,106.9
F9-C8-F11,107.1
F10-C8-F11,107.6

**CN(C[SiH3])C(=O)CC(N)=O**

bond,length (Å)
C1-N2,1.453
N2-C3,1.462
C3-Si4,1.888
N2-C5,1.350
C5=O6,1.229
C5-C7,1.516
C7-C8,1.523
C8-N9,1.355
C8=O10,1.216
C1-H11,1.085
C1-H12,1.089
C1-H13,1.091
C3-H14,1.091
C3-H15,1.089
Si4-H16,1.476
Si4-H17,1.472
Si4-H18,1.478
C7-H19,1.084
C7-H20,1.088
N9-H21,1.007
N9-H22,1.003

angle,value (degrees)
C1-N2-C3,117.2
C1-N2-C5,125.0
C3-N2-C5,117.8
N2-C3-Si4,111.4
N2-C5-O6,122.0
N2-C5-C7,118.1
O6-C5-C7,119.8
C5-C7-C8,109.5
C7-C8-N9,113.8
C7-C8-O10,122.3
N9-C8-O10,123.9

**CN(C[SiH3])C(=O)CCF**

bond,length (Å)
C1-N2,1.446
N2-C3,1.461
C3-Si4,1.886
N2-C5,1.357
C5=O6,1.226
C5-C7,1.516
C7-C8,1.511
C8-F9,1.391
C1-H10,1.083
C1-H11,1.091
C1-H12,1.092
C3-H13,1.091
C3-H14,1.089
Si4-H15,1.472
Si4-H16,1.476
Si4-H17,1.479
C7-H18,1.091
C7-H19,1.091
C8-H20,1.086
C8-H21,1.086

angle,value (degrees)
C1-N2-C3,116.6
C1-N2-C5,125.4
C3-N2-C5,117.9
N2-C3-Si4,111.3
N2-C5-O6,121.4
N2-C5-C7,118.0
O6-C5-C7,120.7
C5-C7-C8,110.0
C7-C8-F9,108.2